# Conformers (calculated, isolated molecules, atoms numbered as in the SMILES, hydrogens last, ±0.1 kcal/mol)

## CSNC(=S)Nc1ccc(N)cc1

| conformer | shape | ΔE (kcal/mol) |
| --- | --- | --- |
| 1 | C1-S2-N3-C4 82°; S2-N3-C4-S5 -174°; N3-C4-N6-C7 177°; C4-N6-C7-C8 -163°; C9-C10-N11-H21 28° | 0.00 |
| 2 | C1-S2-N3-C4 -75°; S2-N3-C4-S5 162°; N3-C4-N6-C7 178°; C4-N6-C7-C8 19°; C9-C10-N11-H21 -27° | 0.06 |
| 3 | C1-S2-N3-C4 -78°; S2-N3-C4-S5 5°; N3-C4-N6-C7 8°; C4-N6-C7-C8 61°; C9-C10-N11-H21 -158° | 1.94 |
| 4 | C1-S2-N3-C4 78°; S2-N3-C4-S5 -3°; N3-C4-N6-C7 -7°; C4-N6-C7-C8 93°; C9-C10-N11-H21 158° | 2.06 |
| 5 | C1-S2-N3-C4 64°; S2-N3-C4-S5 -141°; N3-C4-N6-C7 27°; C4-N6-C7-C8 39°; C9-C10-N11-H21 -27° | 3.09 |

## CSNC(N)=S

| conformer | shape | ΔE (kcal/mol) |
| --- | --- | --- |
| 1 | C1-S2-N3-C4 -84°; S2-N3-C4-N5 -3°; N3-C4-N5-H11 -172° | 0.00 |
| 2 | C1-S2-N3-C4 80°; S2-N3-C4-N5 175°; N3-C4-N5-H11 18° | 5.25 |

## C[Si](C)(C)NC(=S)NBr

| conformer | shape | ΔE (kcal/mol) |
| --- | --- | --- |
| 1 | C1-Si2-N5-C6 179°; Si2-N5-C6-S7 0°; N5-C6-N8-Br9 29° | 0.00 |
| 2 | C1-Si2-N5-C6 15°; Si2-N5-C6-S7 -146°; N5-C6-N8-Br9 50° | 4.98 |
| 3 | C1-Si2-N5-C6 63°; Si2-N5-C6-S7 0°; N5-C6-N8-Br9 168° | 5.73 |
| 4 | C1-Si2-N5-C6 70°; Si2-N5-C6-S7 152°; N5-C6-N8-Br9 -171° | 6.99 |

## C[Si](C)(C)NC(=S)NC(F)(F)F

| conformer | shape | ΔE (kcal/mol) |
| --- | --- | --- |
| 1 | C1-Si2-N5-C6 64°; Si2-N5-C6-S7 -3°; N5-C6-N8-C9 -24°; C6-N8-C9-F10 67° | 0.00 |
| 2 | C1-Si2-N5-C6 -179°; Si2-N5-C6-S7 -1°; N5-C6-N8-C9 -176°; C6-N8-C9-F10 60° | 4.00 |
| 3 | C1-Si2-N5-C6 175°; Si2-N5-C6-S7 -155°; N5-C6-N8-C9 178°; C6-N8-C9-F10 -178° | 5.17 |
| 4 | C1-Si2-N5-C6 126°; Si2-N5-C6-S7 132°; N5-C6-N8-C9 -54°; C6-N8-C9-F10 77° | 6.66 |

## C[Si](C)(C)NC(=S)NC(F)F

| conformer | shape | ΔE (kcal/mol) |
| --- | --- | --- |
| 1 | C1-Si2-N5-C6 -179°; Si2-N5-C6-S7 -2°; N5-C6-N8-C9 -175°; C6-N8-C9-F10 100° | 0.00 |
| 2 | C1-Si2-N5-C6 62°; Si2-N5-C6-S7 3°; N5-C6-N8-C9 18°; C6-N8-C9-F10 53° | 0.23 |
| 3 | C1-Si2-N5-C6 -175°; Si2-N5-C6-S7 160°; N5-C6-N8-C9 -178°; C6-N8-C9-F10 -144° | 1.36 |
| 4 | C1-Si2-N5-C6 19°; Si2-N5-C6-S7 -130°; N5-C6-N8-C9 39°; C6-N8-C9-F10 -128° | 4.59 |
| 5 | C1-Si2-N5-C6 -63°; Si2-N5-C6-S7 0°; N5-C6-N8-C9 -177°; C6-N8-C9-F10 -62° | 6.64 |

## C[Si](C)(C)NC(=S)NCF

| conformer | shape | ΔE (kcal/mol) |
| --- | --- | --- |
| 1 | C1-Si2-N5-C6 -180°; Si2-N5-C6-S7 -3°; N5-C6-N8-C9 -11°; C6-N8-C9-F10 76° | 0.00 |
| 2 | C1-Si2-N5-C6 180°; Si2-N5-C6-S7 -1°; N5-C6-N8-C9 170°; C6-N8-C9-F10 -87° | 0.76 |
| 3 | C1-Si2-N5-C6 69°; Si2-N5-C6-S7 152°; N5-C6-N8-C9 168°; C6-N8-C9-F10 -94° | 2.54 |
| 4 | C1-Si2-N5-C6 -178°; Si2-N5-C6-S7 -179°; N5-C6-N8-C9 -171°; C6-N8-C9-F10 89° | 2.68 |
| 5 | C1-Si2-N5-C6 179°; Si2-N5-C6-S7 3°; N5-C6-N8-C9 176°; C6-N8-C9-F10 169° | 3.31 |